Conformers (calculated, gas phase, atoms numbered as in the SMILES, hydrogens last, ±0.1 kcal/mol):

**CC(=O)N[C@H]1C[C@H]2CS[C@]2(C)N(C)C1**

conformer	shape	energy above the lowest (kcal/mol)
1	C1-C2-N4-C5 -176°; C2-N4-C5-C6 83°; N4 on C5 equatorial; C8 on C7 equatorial; S9 on C10 equatorial; C11 on C10 axial; C13 on N12 equatorial	0.00
2	C1-C2-N4-C5 180°; C2-N4-C5-C6 -61°; N4 on C5 equatorial; C8 on C7 equatorial; S9 on C10 equatorial; C11 on C10 axial; C13 on N12 equatorial	0.00
3	C1-C2-N4-C5 176°; C2-N4-C5-C6 155°; N4 on C5 equatorial; C8 on C7 equatorial; S9 on C10 equatorial; C11 on C10 axial; C13 on N12 axial	1.95
4	C1-C2-N4-C5 -10°; C2-N4-C5-C6 146°; N4 on C5 equatorial; C8 on C7 equatorial; S9 on C10 equatorial; C11 on C10 axial; C13 on N12 equatorial	2.18
5	C1-C2-N4-C5 -179°; C2-N4-C5-C6 -62°; N4 on C5 equatorial; C8 on C7 equatorial; S9 on C10 equatorial; C11 on C10 axial; C13 on N12 axial	2.57

**CC(=O)N[C@H]1C[C@H]2CS[C@@]2(C)N(C)C1**

conformer	shape	energy above the lowest (kcal/mol)
1	C1-C2-N4-C5 176°; C2-N4-C5-C6 162°	0.00
2	C1-C2-N4-C5 -175°; C2-N4-C5-C6 79°	0.50
3	C1-C2-N4-C5 -175°; C2-N4-C5-C6 76°; N4 on C5 axial; C8 on C7 axial; S9 on C10 axial; C11 on C10 axial; C13 on N12 equatorial	1.80
4	C1-C2-N4-C5 -11°; C2-N4-C5-C6 154°	2.49
5	C1-C2-N4-C5 179°; C2-N4-C5-C6 -61°	2.73

**CC(=O)N[C@H]1C[C@@H]2CS[C@]2(C)N(C)C1**

conformer	shape	energy above the lowest (kcal/mol)
1	C1-C2-N4-C5 -177°; C2-N4-C5-C6 77°	0.00
2	C1-C2-N4-C5 -179°; C2-N4-C5-C6 78°	0.01
3	C1-C2-N4-C5 174°; C2-N4-C5-C6 160°	3.17
4	C1-C2-N4-C5 177°; C2-N4-C5-C6 164°	4.53
5	C1-C2-N4-C5 177°; C2-N4-C5-C6 161°; N4 on C5 equatorial; C8 on C7 axial; S9 on C10 axial; C11 on C10 axial; C13 on N12 equatorial	4.82

**CC(=O)N[C@H]1C[C@@H]2CS[C@@]2(C)N(C)C1**

conformer	shape	energy above the lowest (kcal/mol)
1	C1-C2-N4-C5 -179°; C2-N4-C5-C6 79°; N4 on C5 axial; C8 on C7 equatorial; S9 on C10 equatorial; C11 on C10 axial; C13 on N12 equatorial	0.00
2	C1-C2-N4-C5 171°; C2-N4-C5-C6 144°; N4 on C5 axial; C8 on C7 equatorial; S9 on C10 equatorial; C11 on C10 axial; C13 on N12 equatorial	1.63
3	C1-C2-N4-C5 6°; C2-N4-C5-C6 86°; N4 on C5 axial; C8 on C7 equatorial; S9 on C10 equatorial; C11 on C10 axial; C13 on N12 equatorial	3.74

**CCc1ccc(C#C[C@H]2OCCc3c[nH]cc32)cc1NN**

conformer	shape	energy above the lowest (kcal/mol)
1	C1-C2-C3-C4 -102°; C18-C19-N20-N21 -24°; C19-N20-N21-H39 84°	0.00
2	C1-C2-C3-C4 -103°; C18-C19-N20-N21 -24°; C19-N20-N21-H39 -34°	0.07
3	C1-C2-C3-C4 -103°; C18-C19-N20-N21 -23°; C19-N20-N21-H39 84°	0.41
4	C1-C2-C3-C4 -97°; C18-C19-N20-N21 22°; C19-N20-N21-H39 35°	0.87
5	C1-C2-C3-C4 -103°; C18-C19-N20-N21 -21°; C19-N20-N21-H39 150°	1.58

**N=C(Cc1ccccc1)c1ccc(F)cc1**

conformer	shape	energy above the lowest (kcal/mol)
1	N1-C2-C3-C4 -1°; C2-C3-C4-C5 -86°; N1-C2-C10-C11 0°	0.00
2	N1-C2-C3-C4 -111°; C2-C3-C4-C5 -145°; N1-C2-C10-C11 -179°	0.87
3	N1-C2-C3-C4 -108°; C2-C3-C4-C5 36°; N1-C2-C10-C11 175°	0.88
4	N1-C2-C3-C4 117°; C2-C3-C4-C5 120°; N1-C2-C10-C11 -37°	1.81
5	N1-C2-C3-C4 -112°; C2-C3-C4-C5 -112°; N1-C2-C10-C11 40°	1.82